## Bond dissociation enthalpies (calculated, gas phase, 298.15 K, machine-learned potential, ±0.02 eV)

### [N-]=[N+]=NC(=O)Cc1ccc(N)cc1

| bond | radicals formed | bond dissociation enthalpy (eV) |
| --- | --- | --- |
| C-N | [N]=[N+]=[N-] + Nc1ccc(C[C]=O)cc1 | 3.396 |
| C-C | [N-]=[N+]=N[C]=O + [CH2]c1ccc(N)cc1 | 3.325 |
| C-C | [CH2]C(=O)N=[N+]=[N-] + Nc1cc[c]cc1 | 4.277 |
| C-N | [N-]=[N+]=NC(=O)Cc1cc[c]cc1 + amino radical, [NH2] | 4.533 |
| C-H | [N-]=[N+]=NC(=O)[CH]c1ccc(N)cc1 + hydrogen atom, [H] | 3.479 |
| C-H | [N-]=[N+]=NC(=O)Cc1[c]cc(N)cc1 + hydrogen atom, [H] | 4.899 |
| C-H | [N-]=[N+]=NC(=O)Cc1c[c]c(N)cc1 + hydrogen atom, [H] | 4.914 |
| N-H | [N-]=[N+]=NC(=O)Cc1ccc([NH])cc1 + hydrogen atom, [H] | 3.948 |

### [N-]=[N+]=NC(=O)Cc1ccc([N+](=O)[O-])cc1

| bond | radicals formed | bond dissociation enthalpy (eV) |
| --- | --- | --- |
| C-N | [N]=[N+]=[N-] + O=[C]Cc1ccc([N+](=O)[O-])cc1 | 3.392 |
| C-C | [N-]=[N+]=N[C]=O + [CH2]c1ccc([N+](=O)[O-])cc1 | 3.288 |
| C-C | [CH2]C(=O)N=[N+]=[N-] + O=[N+]([O-])c1cc[c]cc1 | 4.237 |
| C-H | [N-]=[N+]=NC(=O)[CH]c1ccc([N+](=O)[O-])cc1 + hydrogen atom, [H] | 3.627 |
| C-H | [N-]=[N+]=NC(=O)Cc1[c]cc([N+](=O)[O-])cc1 + hydrogen atom, [H] | 4.940 |
| C-H | [N-]=[N+]=NC(=O)Cc1c[c]c([N+](=O)[O-])cc1 + hydrogen atom, [H] | 5.015 |
| C-N | [N-]=[N+]=NC(=O)Cc1cc[c]cc1 + O=[N+][O-] | 3.186 |

### C#CCC(=O)NC

| bond | radicals formed | bond dissociation enthalpy (eV) |
| --- | --- | --- |
| C-C | [C]#C + [CH2]C(=O)NC | 5.305 |
| C-C | C#C[CH2] + CN[C]=O | 3.354 |
| C-N | C#CC[C]=O + C[NH] | 4.323 |
| C-N | C#CCC([NH])=O + methyl radical, [CH3] | 4.233 |
| C-H | [C]#CCC(=O)NC + hydrogen atom, [H] | 5.790 |
| C-H | C#C[CH]C(=O)NC + hydrogen atom, [H] | 3.767 |
| N-H | C#CCC(=O)[N]C + hydrogen atom, [H] | 4.750 |
| C-H | C#CCC(=O)N[CH2] + hydrogen atom, [H] | 4.064 |

### C#CCC(=O)NCC

| bond | radicals formed | bond dissociation enthalpy (eV) |
| --- | --- | --- |
| C-C | [C]#C + [CH2]C(=O)NCC | 5.305 |
| C-C | C#C[CH2] + CCN[C]=O | 3.353 |
| C-N | C#CC[C]=O + CC[NH] | 4.328 |
| C-N | C#CCC([NH])=O + ethyl radical, [CH2]C | 4.277 |
| C-C | C#CCC(=O)N[CH2] + methyl radical, [CH3] | 3.628 |
| C-H | [C]#CCC(=O)NCC + hydrogen atom, [H] | 5.790 |
| C-H | C#C[CH]C(=O)NCC + hydrogen atom, [H] | 3.767 |
| N-H | C#CCC(=O)[N]CC + hydrogen atom, [H] | 4.752 |
| C-H | C#CCC(=O)N[CH]C + hydrogen atom, [H] | 4.028 |
| C-H | C#CCC(=O)NC[CH2] + hydrogen atom, [H] | 4.435 |

### C#CCC(=O)NCC#N

| bond | radicals formed | bond dissociation enthalpy (eV) |
| --- | --- | --- |
| C-C | [C]#C + [CH2]C(=O)NCC#N | 5.292 |
| C-C | C#C[CH2] + N#CCN[C]=O | 3.408 |
| C-N | C#CC[C]=O + N#CC[NH] | 4.309 |
| C-N | C#CCC([NH])=O + [CH2]C#N | 3.804 |
| C-C | C#CCC(=O)N[CH2] + [C]#N | 4.761 |
| C-H | [C]#CCC(=O)NCC#N + hydrogen atom, [H] | 5.804 |
| C-H | C#C[CH]C(=O)NCC#N + hydrogen atom, [H] | 3.764 |
| N-H | C#CCC(=O)[N]CC#N + hydrogen atom, [H] | 4.820 |
| C-H | C#CCC(=O)N[CH]C#N + hydrogen atom, [H] | 3.673 |

### C#CCC(=O)NCC(=O)OC

| bond | radicals formed | bond dissociation enthalpy (eV) |
| --- | --- | --- |
| C-C | [C]#C + [CH2]C(=O)NCC(=O)OC | 5.333 |
| C-C | C#C[CH2] + COC(=O)CN[C]=O | 3.373 |
| C-N | C#CC[C]=O + COC(=O)C[NH] | 4.335 |
| C-N | C#CCC([NH])=O + [CH2]C(=O)OC | 4.118 |
| C-C | C#CCC(=O)N[CH2] + CO[C]=O | 3.775 |
| C-O | C#CCC(=O)NC[C]=O + methoxy radical, C[O] | 4.413 |
| C-O | C#CCC(=O)NCC([O])=O + methyl radical, [CH3] | 3.900 |
| C-H | [C]#CCC(=O)NCC(=O)OC + hydrogen atom, [H] | 5.800 |
| C-H | C#C[CH]C(=O)NCC(=O)OC + hydrogen atom, [H] | 3.760 |
| N-H | C#CCC(=O)[N]CC(=O)OC + hydrogen atom, [H] | 4.846 |
| C-H | C#CCC(=O)N[CH]C(=O)OC + hydrogen atom, [H] | 3.669 |
| C-H | C#CCC(=O)NCC(=O)O[CH2] + hydrogen atom, [H] | 4.335 |

### C#CCC(=O)NCC(C)(C)C

| bond | radicals formed | bond dissociation enthalpy (eV) |
| --- | --- | --- |
| C-C | [C]#C + [CH2]C(=O)NCC(C)(C)C | 5.315 |
| C-C | C#C[CH2] + CC(C)(C)CN[C]=O | 3.359 |
| C-N | C#CC[C]=O + CC(C)(C)C[NH] | 4.339 |
| C-N | C#CCC([NH])=O + [CH2]C(C)(C)C | 4.358 |
| C-C | C#CCC(=O)N[CH2] + tert-butyl radical, C[C](C)C | 3.542 |
| C-C | C#CCC(=O)NC[C](C)C + methyl radical, [CH3] | 3.837 |
| C-H | [C]#CCC(=O)NCC(C)(C)C + hydrogen atom, [H] | 5.789 |
| C-H | C#C[CH]C(=O)NCC(C)(C)C + hydrogen atom, [H] | 3.767 |
| N-H | C#CCC(=O)[N]CC(C)(C)C + hydrogen atom, [H] | 4.741 |
| C-H | C#CCC(=O)N[CH]C(C)(C)C + hydrogen atom, [H] | 4.097 |
| C-H | C#CCC(=O)NCC([CH2])(C)C + hydrogen atom, [H] | 4.429 |

### C#CCC(=O)NCC(C)=O

| bond | radicals formed | bond dissociation enthalpy (eV) |
| --- | --- | --- |
| C-C | [C]#C + [CH2]C(=O)NCC(C)=O | 5.278 |
| C-C | C#C[CH2] + CC(=O)CN[C]=O | 3.370 |
| C-N | C#CC[C]=O + CC(=O)C[NH] | 4.362 |
| C-N | C#CCC([NH])=O + [CH2]C(C)=O | 4.085 |
| C-C | C#CCC(=O)N[CH2] + acetyl radical, C[C]=O | 3.388 |
| C-C | C#CCC(=O)NC[C]=O + methyl radical, [CH3] | 3.780 |
| C-H | [C]#CCC(=O)NCC(C)=O + hydrogen atom, [H] | 5.799 |
| C-H | C#C[CH]C(=O)NCC(C)=O + hydrogen atom, [H] | 3.757 |
| N-H | C#CCC(=O)[N]CC(C)=O + hydrogen atom, [H] | 4.862 |
| C-H | C#CCC(=O)N[CH]C(C)=O + hydrogen atom, [H] | 3.555 |
| C-H | C#CCC(=O)NCC([CH2])=O + hydrogen atom, [H] | 4.177 |